Calculated geometry (isolated molecules, Å, at the energy minimum)

25
C6H15BO2Si
B -1.147 2.714 -0.745
C -1.231 -2.599 0.575
H 2.065 -1.170 -1.197
H -1.826 -2.711 -0.333
C 1.066 -1.147 1.946
H 1.847 -0.389 1.879
H 1.689 -2.843 -0.788
H 1.504 2.566 0.272
H 1.833 0.869 -0.099
Si 0.111 -1.320 0.348
H -2.864 1.800 -0.615
C -0.228 1.489 -0.389
H -1.846 0.206 -0.115
H -1.908 -2.322 1.385
H 0.401 -0.866 2.763
C -0.756 0.283 -0.094
H 1.541 -2.094 2.210
H -1.183 4.589 -1.218
C 1.256 1.742 -0.397
H 1.584 2.049 -1.392
C 1.250 -1.873 -1.028
O -0.542 3.906 -1.012
H 0.702 -1.977 -1.965
H -0.808 -3.575 0.816
O -2.510 2.670 -0.806
SMILES: C/C(=C\[Si](C)(C)C)B(O)O

24
C7H15ClSi
Si -0.607 -0.599 0.850
C -2.074 -0.235 1.946
H 1.091 -0.214 2.609
H -1.868 0.599 2.618
H -1.869 -1.783 -0.918
C -1.029 -2.035 -0.270
C 0.653 1.164 -1.081
H -2.335 -1.100 2.557
H -0.194 -2.328 -0.907
Cl 0.413 2.399 -3.504
C -0.284 0.956 -0.141
C 0.767 2.503 -1.742
H 1.560 -0.792 -0.986
H 1.778 2.900 -1.673
C 0.867 -1.028 1.919
H 0.061 3.214 -1.327
H -1.314 -2.905 0.325
C 1.653 0.142 -1.533
H -2.950 0.027 1.349
H 1.527 -0.067 -2.596
H -0.939 1.802 0.064
H 2.668 0.520 -1.398
H 0.659 -1.921 2.511
H 1.763 -1.219 1.329
SMILES: C/C(=C\[Si](C)(C)C)CCl

25
C7H16OSi
H -0.325 -2.999 1.525
H 0.935 1.145 -1.158
H -1.857 -0.956 0.062
H 2.760 -1.851 0.225
C -0.031 1.533 -1.484
H -0.684 -1.734 2.698
H 2.115 0.371 2.304
H 1.610 1.451 1.011
H -0.300 2.793 -0.035
H 2.235 -0.807 -1.094
C 1.892 -1.531 -0.354
C 1.266 0.665 1.685
O -0.233 2.855 -0.991
C -0.972 -0.365 -0.171
H 0.933 -2.432 2.621
H -3.259 0.276 -1.320
C -1.149 0.612 -1.077
H 0.510 1.093 2.345
Si 0.579 -0.819 0.771
H -2.408 0.730 -2.804
C -2.469 0.902 -1.727
H -2.738 1.950 -1.588
H -0.000 1.633 -2.569
H 1.509 -2.399 -0.892
C 0.080 -2.115 2.019
SMILES: C/C(=C/[Si](C)(C)C)CO

29
C8H19NSi
H -0.552 1.555 -1.986
H 0.447 1.271 3.921
C -0.920 -1.746 -1.654
H 1.716 -0.182 -2.981
C -0.897 0.565 -2.279
H -0.536 -2.066 -2.632
H -0.426 2.820 0.797
H -1.637 -0.723 2.886
H -1.630 2.274 1.964
H 2.910 -0.567 -1.737
H -2.009 -1.766 -1.698
H -0.374 -1.811 2.313
H -0.594 -2.460 -0.900
H 1.782 -1.800 -2.303
C 1.284 0.083 0.235
C -0.994 -0.957 2.036
H -1.693 1.694 0.296
Si 0.064 0.515 1.582
C -1.022 1.962 1.112
H 1.731 1.848 2.859
H -0.509 0.340 -3.283
H 2.352 0.144 0.430
H 1.721 0.170 3.399
C 1.084 0.996 3.078
N -0.491 -0.408 -1.276
H -1.627 -1.252 1.199
H -1.985 0.579 -2.336
C 0.919 -0.337 -0.983
C 1.887 -0.742 -2.060
SMILES: C/C(=C/[Si](C)(C)C)N(C)C